Calculated proton affinities of C#CCC=Cc1cccc(C#N)c1 (gas phase, 298.15 K, ±0.02 eV)

| ion formed | atom | proton affinity (eV) |
| --- | --- | --- |
| C#CCC=Cc1cccc(C#[NH+])c1 | N | 8.524 |